# Isomers (calculated, gas phase, 298.15 K, ±0.3 kcal/mol)

## C8H10O

{"isomer": "C=C/C=C(/C)C(=O)C=C", "delta_h_relative_to_the_lowest_isomer_listed_kcal_per_mol": 2.2}
{"isomer": "C=C/C=C(\\C)C(=O)C=C", "delta_h_relative_to_the_lowest_isomer_listed_kcal_per_mol": 0.0}

## C5H7F3O2

{"isomer": "O[C@@H]1C[C@H](C(F)(F)F)CO1", "delta_h_relative_to_the_lowest_isomer_listed_kcal_per_mol": 1.0}
{"isomer": "O[C@@H]1C[C@@H](C(F)(F)F)CO1", "delta_h_relative_to_the_lowest_isomer_listed_kcal_per_mol": 0.0}

## C14H16N6O2S

{"isomer": "C=C/C=C\\Cc1ccnc(CNc2cc(S(N)(=O)=O)ncn2)n1", "delta_h_relative_to_the_lowest_isomer_listed_kcal_per_mol": 3.0}
{"isomer": "C=C/C=C/Cc1ccnc(CNc2cc(S(N)(=O)=O)ncn2)n1", "delta_h_relative_to_the_lowest_isomer_listed_kcal_per_mol": 0.0}

## C20H25ClN2O

{"isomer": "OC[C@@H](Nc1cccc2ccc(Cl)nc12)C1C[C@@H]2CCCC[C@H]2C1", "delta_h_relative_to_the_lowest_isomer_listed_kcal_per_mol": 2.5}
{"isomer": "OC[C@@H](Nc1cccc2ccc(Cl)nc12)[C@H]1C[C@H]2CCCC[C@H]2C1", "delta_h_relative_to_the_lowest_isomer_listed_kcal_per_mol": 2.4}
{"isomer": "OC[C@@H](Nc1cccc2ccc(Cl)nc12)C1C[C@H]2CCCC[C@@H]2C1", "delta_h_relative_to_the_lowest_isomer_listed_kcal_per_mol": 0.1}
{"isomer": "OC[C@@H](Nc1cccc2ccc(Cl)nc12)[C@@H]1C[C@H]2CCCC[C@H]2C1", "delta_h_relative_to_the_lowest_isomer_listed_kcal_per_mol": 0.0}